Computed positions (bohr), a relaxed molecule. Atoms in the order of the SMILES, hydrogens last

# C=C(C)[C@@H]1CC[C@@H]1c1ccc([N+](=O)[O-])cc1

Bonds of each atom but hydrogen, with their lengths:
C1: C2 2.525, H17 2.044, H18 2.042
C2: C1 2.525, C3 2.836, C4 2.835
C3: C2 2.836, H19 2.062, H20 2.064, H21 2.057
C4: C2 2.835, C5 2.916, C7 2.993, H22 2.061
C5: C4 2.916, C6 2.911, H23 2.053, H24 2.059
C6: C5 2.911, C7 2.917, H25 2.055, H26 2.057
C7: C4 2.993, C6 2.917, C8 2.824, H27 2.062
C8: C7 2.824, C9 2.642, C16 2.640
C9: C8 2.642, C10 2.621, H28 2.045
C10: C9 2.621, C11 2.620, H29 2.038
C11: C10 2.620, N12 2.772, C15 2.617
N12: C11 2.772, O13 2.311, O14 2.310
O13: N12 2.311
O14: N12 2.310
C15: C11 2.617, C16 2.623, H30 2.039
C16: C8 2.640, C15 2.623, H31 2.041

Double bonds: C1=C2, N12=O13
Aromatic bonds: C8:C9, C8:C16, C9:C10, C10:C11, C11:C15, C15:C16

Angles: C1–C2–C3 121°, C1–C2–C4 124°, C3–C2–C4 115°, C2–C4–C5 117°, C2–C4–C7 114°, C5–C4–C7 87°, C4–C5–C6 89°, C5–C6–C7 88°, C4–C7–C6 88°, C4–C7–C8 120°, C6–C7–C8 122°, C7–C8–C9 120°, C7–C8–C16 122°, C9–C8–C16 118°, C8–C9–C10 121°, C9–C10–C11 118°, C10–C11–N12 119°, C10–C11–C15 122°, N12–C11–C15 119°, C11–N12–O13 118°, C11–N12–O14 118°, O13–N12–O14 125°, C11–C15–C16 119°, C8–C16–C15 121°

atom,x (bohr),y (bohr),z (bohr)
C1,0.301,3.390,-4.292
C2,0.208,0.904,-3.860
C3,2.563,-0.676,-3.812
C4,-2.191,-0.526,-3.374
C5,-4.698,0.937,-3.655
C6,-4.691,1.438,-0.787
C7,-2.875,-0.823,-0.475
C8,-0.840,-0.822,1.483
C9,-0.059,-3.108,2.552
C10,1.894,-3.207,4.297
C11,3.067,-0.964,4.974
N12,5.139,-1.040,6.814
O13,6.145,0.962,7.379
O14,5.739,-3.100,7.670
C15,2.336,1.343,3.977
C16,0.377,1.398,2.233
H17,2.092,4.322,-4.612
H18,-1.375,4.555,-4.356
H19,2.756,-1.657,-2.009
H20,2.484,-2.121,-5.283
H21,4.244,0.472,-4.109
H22,-2.094,-2.329,-4.368
H23,-4.720,2.552,-4.923
H24,-6.220,-0.343,-4.187
H25,-6.475,1.346,0.229
H26,-3.759,3.219,-0.351
H27,-3.982,-2.552,-0.284
H28,-0.993,-4.842,2.001
H29,2.509,-4.963,5.128
H30,3.294,3.044,4.564
H31,-0.187,3.190,1.436